**Computed electron affinities of radicals (gas phase, 298.15 K, ±2 kJ/mol)**

radical,anion,electron affinity (kJ/mol)
[CH2]C(=O)CC(=O)OCN,[CH2-]C(=O)CC(=O)OCN,228.3
CC(=O)[CH]C(=O)OCN,CC(=O)[CH-]C(=O)OCN,269.9